# Conformers (calculated, gas phase, atoms numbered as in the SMILES, hydrogens last, ±0.1 kcal/mol)

## CC(=O)CC[C@@H](CN)CC#N

conformer,shape,energy above the lowest (kcal/mol)
1,C1-C2-C4-C5 164°; C2-C4-C5-C6 -85°; C4-C5-C6-C7 65°; C5-C6-C7-N8 64°; C6-C7-N8-H22 -80°; hydrogen bond N8-H···O3 2.15 Å,0.00
2,C1-C2-C4-C5 162°; C2-C4-C5-C6 -86°; C4-C5-C6-C7 65°; C5-C6-C7-N8 64°; C6-C7-N8-H22 -83°; hydrogen bond N8-H···O3 2.14 Å,0.01
3,C1-C2-C4-C5 -171°; C2-C4-C5-C6 86°; C4-C5-C6-C7 -179°; C5-C6-C7-N8 -58°; C6-C7-N8-H22 -164°,1.58
4,C1-C2-C4-C5 -89°; C2-C4-C5-C6 -177°; C4-C5-C6-C7 -180°; C5-C6-C7-N8 -173°; C6-C7-N8-H22 -166°,1.77
5,C1-C2-C4-C5 171°; C2-C4-C5-C6 -86°; C4-C5-C6-C7 -70°; C5-C6-C7-N8 -177°; C6-C7-N8-H22 50°,1.80

## CC(C)(C)/C=C\C=C\c1ccc(Cl)cc1

conformer,shape,energy above the lowest (kcal/mol)
1,C1-C2-C5-C6 -62°; C5-C6-C7-C8 -179°; C7-C8-C9-C10 -176°,0.00
2,C1-C2-C5-C6 -1°; C5-C6-C7-C8 -180°; C7-C8-C9-C10 2°,0.34
3,C1-C2-C5-C6 -125°; C5-C6-C7-C8 180°; C7-C8-C9-C10 -10°,0.39

## C=C[C@@H](CC(C)=O)C[C@@H]([SiH3])C=C

conformer,shape,energy above the lowest (kcal/mol)
1,C1-C2-C3-C4 116°; C2-C3-C4-C5 -167°; C3-C4-C5-C6 -172°; C2-C3-C8-C9 62°; C3-C8-C9-Si10 64°,0.00
2,C1-C2-C3-C4 -123°; C2-C3-C4-C5 70°; C3-C4-C5-C6 -98°; C2-C3-C8-C9 178°; C3-C8-C9-Si10 -177°,0.40
3,C1-C2-C3-C4 -118°; C2-C3-C4-C5 -64°; C3-C4-C5-C6 165°; C2-C3-C8-C9 175°; C3-C8-C9-Si10 -177°,0.52
4,C1-C2-C3-C4 110°; C2-C3-C4-C5 -65°; C3-C4-C5-C6 118°; C2-C3-C8-C9 58°; C3-C8-C9-Si10 62°,0.57
5,C1-C2-C3-C4 122°; C2-C3-C4-C5 -152°; C3-C4-C5-C6 65°; C2-C3-C8-C9 177°; C3-C8-C9-Si10 177°,0.70

## C=C[C@@H](CC(C)=O)C[C@H]([SiH3])C=C

conformer,shape,energy above the lowest (kcal/mol)
1,C1-C2-C3-C4 122°; C2-C3-C4-C5 69°; C3-C4-C5-C6 111°; C2-C3-C8-C9 65°; C3-C8-C9-Si10 -174°,0.00
2,C1-C2-C3-C4 124°; C2-C3-C4-C5 -174°; C3-C4-C5-C6 -167°; C2-C3-C8-C9 -81°; C3-C8-C9-Si10 -177°,0.14
3,C1-C2-C3-C4 -13°; C2-C3-C4-C5 -59°; C3-C4-C5-C6 -46°; C2-C3-C8-C9 59°; C3-C8-C9-Si10 -174°,0.16
4,C1-C2-C3-C4 114°; C2-C3-C4-C5 53°; C3-C4-C5-C6 -108°; C2-C3-C8-C9 65°; C3-C8-C9-Si10 -170°,0.26
5,C1-C2-C3-C4 -119°; C2-C3-C4-C5 -66°; C3-C4-C5-C6 165°; C2-C3-C8-C9 176°; C3-C8-C9-Si10 -57°,0.41